# Computed enthalpies of homolysis (gas phase, 298.15 K, some bonds left out, from a machine-learned potential, ±1.9 kJ/mol)

## C=CCC(O)COO

bond	radicals formed	enthalpy of homolysis (kJ/mol)
O-O	C=CCC(O)C[O] + [OH] (hydroxyl radical)	183
C-O	[CH2]C(O)CC=C + [O]O	297
C-C	[CH2]C=C (allyl radical) + O[CH]COO	301
O-H	C=CCC(O)CO[O] + [H] (hydrogen atom)	359
C-H	C=C[CH]C(O)COO + [H] (hydrogen atom)	366
C-H	C=CC[C](O)COO + [H] (hydrogen atom)	396
C-O	C=CC[CH]COO + [OH] (hydroxyl radical)	408
C-C	[CH]=C (vinyl radical) + [CH2]C(O)COO	423
O-H	C=CCC([O])COO + [H] (hydrogen atom)	449
C-H	C=[C]CC(O)COO + [H] (hydrogen atom)	452
C-H	[CH]=CCC(O)COO + [H] (hydrogen atom)	464

## C=CCC(O)COS(=O)(=O)O

bond	radicals formed	enthalpy of homolysis (kJ/mol)
C-C	[CH2]C=C (allyl radical) + O=S(=O)(O)OC[CH]O	315
O-S	C=CCC(O)C[O] + O=[S](=O)O	368
C-H	C=C[CH]C(O)COS(=O)(=O)O + [H] (hydrogen atom)	371
C-C	C=CC[CH]O + [CH2]OS(=O)(=O)O	388
C-H	C=CC[C](O)COS(=O)(=O)O + [H] (hydrogen atom)	396
C-O	[CH2]C(O)CC=C + [O]S(=O)(=O)O	398
O-S	C=CCC(O)CO[S](=O)=O + [OH] (hydroxyl radical)	405
C-O	C=CC[CH]COS(=O)(=O)O + [OH] (hydroxyl radical)	423
C-H	C=CCC(O)[CH]OS(=O)(=O)O + [H] (hydrogen atom)	424
C-C	[CH]=C (vinyl radical) + [CH2]C(O)COS(=O)(=O)O	426
C-H	C=[C]CC(O)COS(=O)(=O)O + [H] (hydrogen atom)	453
O-H	C=CCC([O])COS(=O)(=O)O + [H] (hydrogen atom)	454
C-H	[CH]=CCC(O)COS(=O)(=O)O + [H] (hydrogen atom)	468
O-H	C=CCC(O)COS([O])(=O)=O + [H] (hydrogen atom)	474

## C=CCC(O)CS

bond	radicals formed	enthalpy of homolysis (kJ/mol)
C-C	[CH2]C=C (allyl radical) + O[CH]CS	299
C-S	[CH2]C(O)CC=C + [SH] (sulfanyl radical)	320
C-C	C=CC[CH]O + [CH2]S	340
S-H	C=CCC(O)C[S] + [H] (hydrogen atom)	365
C-H	C=C[CH]C(O)CS + [H] (hydrogen atom)	369
C-H	C=CC[C](O)CS + [H] (hydrogen atom)	391
C-H	C=CCC(O)[CH]S + [H] (hydrogen atom)	396
C-O	C=CC[CH]CS + [OH] (hydroxyl radical)	402
C-C	[CH]=C (vinyl radical) + [CH2]C(O)CS	424
O-H	C=CCC([O])CS + [H] (hydrogen atom)	449
C-H	C=[C]CC(O)CS + [H] (hydrogen atom)	451
C-H	[CH]=CCC(O)CS + [H] (hydrogen atom)	464

## CC(=O)CC(O)CBr

bond	radicals formed	enthalpy of homolysis (kJ/mol)
C-Br	[CH2]C(O)CC(C)=O + [Br] (bromine atom)	301
C-C	[CH2]C(C)=O + O[CH]CBr	332
C-C	C[C]=O (acetyl radical) + [CH2]C(O)CBr	358
C-C	[CH3] (methyl radical) + O=[C]CC(O)CBr	361
C-C	CC(=O)C[CH]O + [CH2]Br	362
C-H	CC(=O)C[C](O)CBr + [H] (hydrogen atom)	368
C-H	CC(=O)[CH]C(O)CBr + [H] (hydrogen atom)	394
C-O	CC(=O)C[CH]CBr + [OH] (hydroxyl radical)	398
C-H	[CH2]C(=O)CC(O)CBr + [H] (hydrogen atom)	404
C-H	CC(=O)CC(O)[CH]Br + [H] (hydrogen atom)	419
O-H	CC(=O)CC([O])CBr + [H] (hydrogen atom)	454